Reaction energies (calculated, isolated molecules, 298.15 K, ±0.7 kcal/mol)

reaction	type	ΔH (kcal/mol)
NC1C(=O)NC1Cc1ccccc1 + chlorine, ClCl = NC1C(=O)NC1Cc1cccc(Cl)c1 + hydrogen chloride, Cl	chlorination of the aromatic ring	-29.4
NC1C(=O)NC1Cc1ccccc1 + chlorine, ClCl = NC1C(=O)NC1Cc1ccccc1Cl + hydrogen chloride, Cl	chlorination of the aromatic ring	-29.8
NC1C(=O)NC1Cc1ccccc1 + chlorine, ClCl = NC1C(=O)NC1(Cl)Cc1ccccc1 + hydrogen chloride, Cl	chlorination of a saturated carbon	-32.2
NC1C(=O)NC1Cc1ccccc1 + nitric acid, O[N+](=O)[O-] = NC1C(=O)NC1Cc1cccc([N+](=O)[O-])c1 + water, O	nitration of the aromatic ring with nitric acid	-30.0
CCc1cnnc(C)n1 + nitric acid, O[N+](=O)[O-] = CCc1nc(C)nnc1[N+](=O)[O-] + water, O	nitration of the aromatic ring with nitric acid	-23.7
CCc1cnnc(C)n1 + chlorine, ClCl = CCc1cnnc(CCl)n1 + hydrogen chloride, Cl	chlorination of a saturated carbon	-24.7
CCc1cnnc(C)n1 + chlorine, ClCl = Cc1nncc(CCCl)n1 + hydrogen chloride, Cl	chlorination of a saturated carbon	-28.2
CCc1cnnc(C)n1 + methane, C = ethane, CC + Cc1cnnc(C)n1	exchange of groups with methane	2.7
c1nncc2oncc12 + chlorine, ClCl = Clc1noc2cnncc12 + hydrogen chloride, Cl	chlorination of the aromatic ring	-25.3
c1nncc2oncc12 + nitric acid, O[N+](=O)[O-] = O=[N+]([O-])c1nncc2cnoc12 + water, O	nitration of the aromatic ring with nitric acid	-20.5
c1nncc2oncc12 + chlorine, ClCl = Clc1nncc2oncc12 + hydrogen chloride, Cl	chlorination of the aromatic ring	-29.1
c1nncc2oncc12 + nitric acid, O[N+](=O)[O-] = O=[N+]([O-])c1noc2cnncc12 + water, O	nitration of the aromatic ring with nitric acid	-18.6
C=NOC(=O)COC(F)(F)F + methane, C = C=NOC=O + CCOC(F)(F)F	exchange of groups with methane	1.2
C=NOC(=O)COC(F)(F)F + hydrogen, [H][H] = CNOC(=O)COC(F)(F)F	hydrogenation of the C=N bond	-21.4
C=NOC(=O)COC(F)(F)F + methane, C = C=NOC(C)=O + COC(F)(F)F	exchange of groups with methane	-1.3
C=NOC(=O)COC(F)(F)F + chlorine, ClCl = C=NOC(=O)C(Cl)OC(F)(F)F + hydrogen chloride, Cl	chlorination of a saturated carbon	-23.8
O=C(O)CC(O)=CC(=O)CC(F)(F)F + methylamine, CN = CNC(=O)CC(O)=CC(=O)CC(F)(F)F + water, O	condensation of the acid with methylamine	-9.0
O=C(O)CC(O)=CC(=O)CC(F)(F)F + hydroxylamine, NO = O=C(O)CC(O)=CC(CC(F)(F)F)=NO + water, O	oxime formation	-7.8
O=C(O)CC(O)=CC(=O)CC(F)(F)F + methane, C = CCC(=O)C=C(O)CC(=O)O + fluoroform, FC(F)F	exchange of groups with methane	5.6
O=C(O)CC(O)=CC(=O)CC(F)(F)F + methane, C = CC=C(O)CC(=O)O + O=CCC(F)(F)F	exchange of groups with methane	18.8
CP(C)C(Cl)CN + chlorine, ClCl = CP(C)C(Cl)C(N)Cl + hydrogen chloride, Cl	chlorination of a saturated carbon	-32.3
CP(C)C(Cl)CN + water, O = CP(C)C(O)CN + hydrogen chloride, Cl	exchange of chlorine for hydroxyl	5.3
CP(C)C(Cl)CN + chlorine, ClCl = CP(C)C(Cl)(Cl)CN + hydrogen chloride, Cl	chlorination of a saturated carbon	-28.4
CP(C)C(Cl)CN = CP(C)C=CN + hydrogen chloride, Cl	loss of hydrogen chloride	7.7
COc1ccc(S(C)(=O)=O)nc1 + chlorine, ClCl = CS(=O)(=O)c1ccc(OCCl)cn1 + hydrogen chloride, Cl	chlorination of a saturated carbon	-29.1
COc1ccc(S(C)(=O)=O)nc1 + chlorine, ClCl = COc1cnc(S(C)(=O)=O)cc1Cl + hydrogen chloride, Cl	chlorination of the aromatic ring	-26.5
COc1ccc(S(C)(=O)=O)nc1 + nitric acid, O[N+](=O)[O-] = COc1cnc(S(C)(=O)=O)c([N+](=O)[O-])c1 + water, O	nitration of the aromatic ring with nitric acid	-19.0
COc1ccc(S(C)(=O)=O)nc1 + chlorine, ClCl = COc1ccc(S(=O)(=O)CCl)nc1 + hydrogen chloride, Cl	chlorination of a saturated carbon	-23.5
CN(C)c1coc([N+](=O)[O-])n1 + 3 hydrogen, [H][H] = CN(C)c1coc(N)n1 + 2 water, O	reduction of the nitro group with hydrogen	-124.5
CN(C)c1coc([N+](=O)[O-])n1 + chlorine, ClCl = CN(CCl)c1coc([N+](=O)[O-])n1 + hydrogen chloride, Cl	chlorination of a saturated carbon	-32.1
CN(C)c1coc([N+](=O)[O-])n1 + chlorine, ClCl = CN(C)c1nc([N+](=O)[O-])oc1Cl + hydrogen chloride, Cl	chlorination of the aromatic ring	-22.4
CN(C)c1coc([N+](=O)[O-])n1 + nitric acid, O[N+](=O)[O-] = CN(C)c1nc([N+](=O)[O-])oc1[N+](=O)[O-] + water, O	nitration of the aromatic ring with nitric acid	-20.0